## Enthalpies of homolysis (computed, gas phase, 298.15 K, ±0.6 kcal/mol)

### NCC1C=CC(c2ccc([N+](=O)[O-])cc2)C=C1

bond	radicals formed	enthalpy of homolysis (kcal/mol)
C-N	amino radical ([NH2]) + [CH2]C1C=CC(c2ccc([N+](=O)[O-])cc2)C=C1	87.7
C-C	[CH2]N + O=[N+]([O-])c1ccc(C2C=C[CH]C=C2)cc1	59.3
C-C	NCC1C=C[CH]C=C1 + O=[N+]([O-])c1cc[c]cc1	79.5
N-H	[NH]CC1C=CC(c2ccc([N+](=O)[O-])cc2)C=C1 + hydrogen atom ([H])	99.9
C-H	N[CH]C1C=CC(c2ccc([N+](=O)[O-])cc2)C=C1 + hydrogen atom ([H])	92.3
C-H	NC[C]1C=CC(c2ccc([N+](=O)[O-])cc2)C=C1 + hydrogen atom ([H])	76.3
C-H	NCC1[C]=CC(c2ccc([N+](=O)[O-])cc2)C=C1 + hydrogen atom ([H])	109.6
C-H	NCC1C=[C]C(c2ccc([N+](=O)[O-])cc2)C=C1 + hydrogen atom ([H])	110.3
C-H	NCC1C=C[C](c2ccc([N+](=O)[O-])cc2)C=C1 + hydrogen atom ([H])	71.3
C-H	NCC1C=CC(c2[c]cc([N+](=O)[O-])cc2)C=C1 + hydrogen atom ([H])	113.2
C-H	NCC1C=CC(c2c[c]c([N+](=O)[O-])cc2)C=C1 + hydrogen atom ([H])	115.2
C-N	NCC1C=CC(c2cc[c]cc2)C=C1 + O=[N+][O-]	74.3

### CCCC=CC(=O)CSC

bond	radicals formed	enthalpy of homolysis (kcal/mol)
C-C	methyl radical ([CH3]) + [CH2]CC=CC(=O)CSC	90.2
C-C	ethyl radical ([CH2]C) + [CH2]C=CC(=O)CSC	71.4
C-C	[CH2]CC + [CH]=CC(=O)CSC	101.8
C-C	[CH]=CCCC + CSC[C]=O	97.7
C-C	CCCC=C[C]=O + [CH2]SC	75.9
C-S	[CH2]C(=O)C=CCCC + C[S]	67.5
C-S	CCCC=CC(=O)C[S] + methyl radical ([CH3])	75.2
C-H	[CH2]CCC=CC(=O)CSC + hydrogen atom ([H])	101.6
C-H	C[CH]CC=CC(=O)CSC + hydrogen atom ([H])	99.3
C-H	CC[CH]C=CC(=O)CSC + hydrogen atom ([H])	82.2
C-H	CCC[C]=CC(=O)CSC + hydrogen atom ([H])	107.5
C-H	CCCC=[C]C(=O)CSC + hydrogen atom ([H])	109.4
C-H	CCCC=CC(=O)[CH]SC + hydrogen atom ([H])	83.9
C-H	[CH2]SCC(=O)C=CCCC + hydrogen atom ([H])	94.6